## Enthalpies of isomers (calculated, isolated molecules, 298.15 K)

### C11H12O2 (±1 kJ/mol)

isomer,relative enthalpy (kJ/mol)
C=C(O)CO/C=C\c1ccccc1,0.0
C=C(O)CO/C=C/c1ccccc1,1.2

### C17H16F2N4 (±4 kJ/mol)

isomer,relative enthalpy (kJ/mol)
C[C@H]1CC[C@]2(C(F)F)c3[nH]ncc3[C@]2(C#Cc2ncccn2)C1,379.1
NCc1cccc2cc(N(CC(F)F)c3ccncn3)ccc12,0.0

### C8H12N2O2 (±2 kJ/mol)

isomer,relative enthalpy (kJ/mol)
COC(=O)C1CCN(C#N)CC1,56.4
C#CN1CCN(C(=O)OC)CC1,209.6
CC(=O)OC1CCN(C#N)CC1,34.8
C#C[C@H]1CN(NC(C)=O)CCO1,301.2
COC(=O)N1CCC(C#N)CC1,0.0
CC(=O)ON1CCC(C#N)CC1,145.6
C#CN1CCN(OC(C)=O)CC1,356.9
COC(=O)[C@H]1CCC[C@H](C#N)N1,33.0
CC(=O)CCOC(=N)CCC#N,61.3
NCOCOCc1ccncc1,112.2
C#CCCOC(=N)CNC(C)=O,177.8
CC(=O)O[C@H]1CCC[C@H](C#N)N1,1.6

### C18H24OS (±1.3 kJ/mol)

isomer,relative enthalpy (kJ/mol)
CC(C)c1ccccc1CC(=O)[C@H]1C[C@@H]2CC[C@@H]2CS1,0.3
CC(C)c1ccccc1CC(=O)[C@H]1C[C@@H]2CC[C@H]2CS1,12.8
CC(C)c1ccccc1CC(=O)[C@H]1C[C@H]2CC[C@@H]2CS1,18.7
CC(C)c1ccccc1CC(=O)[C@H]1C[C@H]2CC[C@H]2CS1,0.0

### C12H16O3S (±1.1 kJ/mol)

isomer,relative enthalpy (kJ/mol)
C[S@](=O)CC(=O)C[C@H](O)Cc1ccccc1,0.0
C[S@](=O)CC(=O)C[C@@H](O)Cc1ccccc1,3.5

### C9H8O (±1.9 kJ/mol)

isomer,relative enthalpy (kJ/mol)
C#Cc1ccccc1OC,141.1
OC1=C[C@H]1c1ccccc1,181.3
Cc1ccc(C=C=O)cc1,0.0
C=CC=C=Cc1ccco1,199.3
CC#C[C@H]1C=CC=CC1=O,179.7
CC#COc1ccccc1,171.1

### C4H5N3O4S2 (±2 kJ/mol)

isomer,relative enthalpy (kJ/mol)
COC(=O)c1nsc(S(N)(=O)=O)n1,1.6
COC(=O)c1nsnc1S(N)(=O)=O,0.0

### C4H4BN3O4 (±2 kJ/mol)

isomer,relative enthalpy (kJ/mol)
O=[N+]([O-])c1nccc(B(O)O)n1,163.9
O=C(O)OB(O)c1ccnnn1,0.0